## Calculated electron affinities of radicals (gas phase, 298.15 K, ±0.6 kcal/mol)

radical	anion	electron affinity (kcal/mol)
[CH2]C(=O)Oc1ccnc(C(F)(F)F)c1	[CH2-]C(=O)Oc1ccnc(C(F)(F)F)c1	63.9